## Molecules in contact, calculated (gas phase, best geometry found, against the relaxed molecules far apart, ±0.1 kcal/mol)

pair	interaction energy (kcal/mol)	closest contact
CC(C)CCN with fluoromethane, CF	-3.5	H···F 2.32 Å
NCCCN with bromomethane, CBr	-4.2	N···H 2.44 Å
O=C(O)CCP with thiophene, c1ccsc1	-4.4	H···H 2.78 Å
CCC(=O)Br with furan, c1ccoc1	-4.8	H···C 2.72 Å
acetamide, CC(N)=O with acetylene, C#C	-5.0	O···H 2.19 Å
hydrogen fluoride, F with nitromethane, C[N+](=O)[O-]	-7.6	H···O 1.75 Å